Conformers of CC#C[C@H](Br)CS, computed (isolated molecules, atoms numbered as in the SMILES, hydrogens last, ±0.4 kJ/mol)

conformer: shape | energy above the lowest (kJ/mol)
1: C3-C4-C6-S7 -67°; C4-C6-S7-H14 63° | 0.0
2: C3-C4-C6-S7 -171°; C4-C6-S7-H14 -65° | 2.9
3: C3-C4-C6-S7 -64°; C4-C6-S7-H14 -74° | 5.2
4: C3-C4-C6-S7 56°; C4-C6-S7-H14 66° | 6.6
5: C3-C4-C6-S7 58°; C4-C6-S7-H14 -62° | 7.8